Computed heats of reaction (isolated molecules, 298.15 K, ±0.4 to 0.9 kcal/mol)

reaction: type, ΔH (kcal/mol)
- COc1c(C(Br)CSC)cccc1P(C)C + methane (C) -> COc1c(C)cccc1P(C)C + CSCCBr: exchange of groups with methane, 5.2
- COc1c(C(Br)CSC)cccc1P(C)C + chlorine (ClCl) -> COc1c(C(Br)CSC)cc(Cl)cc1P(C)C + hydrogen chloride (Cl): chlorination of the aromatic ring, -29.5
- CCS + chlorine (ClCl) -> CC(S)Cl + hydrogen chloride (Cl): chlorination of a saturated carbon, -28.8
- CCS + chlorine (ClCl) -> SCCCl + hydrogen chloride (Cl): chlorination of a saturated carbon, -28.5
- C=CCCC(=N)OCCC#N + hydrogen chloride (Cl) -> CC(Cl)CCC(=N)OCCC#N: addition of hydrogen chloride to the C=C bond, -18.0
- C=CCCC(=N)OCCC#N + chlorine (ClCl) -> C=CCCC(=N)OCC(Cl)C#N + hydrogen chloride (Cl): chlorination of a saturated carbon, -21.9